Deprotonation enthalpies, calculated (gas phase, 298.15 K, from a machine-learned potential, ±0.02 eV):

CC(C)CC(CC=O)S(C)=O:

ion formed	atom	deprotonation enthalpy (eV)
CC(C)CC([CH-]C=O)S(C)=O	C	14.876
[CH2-]S(=O)C(CC=O)CC(C)C	C	15.893
CC(C)C[C-](CC=O)S(C)=O	C	15.904

CC(C)CC(N)CC=O:

ion formed	atom	deprotonation enthalpy (eV)
CC(C)CC(N)[CH-]C=O	C	15.528
CC(C)CC([NH-])CC=O	N	16.581

CC(CC=O)B(O)O:

ion formed	atom	deprotonation enthalpy (eV)
CC([CH-]C=O)B(O)O	C	15.044
CC(CC=O)B([O-])O	O	15.296

CC(CC=O)C(C)(C)C:

ion formed	atom	deprotonation enthalpy (eV)
CC([CH-]C=O)C(C)(C)C	C	15.618

CC(CC=O)C(F)(F)F:

ion formed	atom	deprotonation enthalpy (eV)
CC([CH-]C=O)C(F)(F)F	C	15.357

CC(CC=O)C(N)=O:

ion formed	atom	deprotonation enthalpy (eV)
CC([CH-]C=O)C(N)=O	C	15.040
CC(CC=O)C([NH-])=O	N	15.345
C[C-](CC=O)C(N)=O	C	15.869

CC(CC=O)C1CCC1:

ion formed	atom	deprotonation enthalpy (eV)
CC([CH-]C=O)C1CCC1	C	15.723

CC(CC=O)C1CO1:

ion formed	atom	deprotonation enthalpy (eV)
CC([CH-]C=O)C1CO1	C	15.483

CC(CC=O)CC(=O)O:

ion formed	atom	deprotonation enthalpy (eV)
CC(CC=O)CC(=O)[O-]	O	14.686
CC([CH-]C(=O)O)CC=O	C	15.638

CC(CC=O)CC1CC1:

ion formed	atom	deprotonation enthalpy (eV)
CC([CH-]C=O)CC1CC1	C	15.693

CC(CC=O)CC=O:

ion formed	atom	deprotonation enthalpy (eV)
CC([CH-]C=O)CC=O	C	15.382

CC(CC=O)CCO:

ion formed	atom	deprotonation enthalpy (eV)
CC([CH-]C=O)CCO	C	15.149
CC(CC=O)CC[O-]	O	15.976